## Fish of single atoms of C, C15, calculated

Start (Å):
C 3.63 0.00 0.03
C 2.43 0.57 -0.01
C 1.32 1.21 -0.03
C 0.21 1.80 -0.06
C -0.87 1.11 0.09
C -1.68 0.20 -0.02
C -2.63 -0.59 -0.06
C -3.62 -1.28 0.03
C -3.65 0.02 -0.07
C -3.55 1.24 0.01
C -2.73 0.57 0.01
C -0.65 -1.11 0.03
C 0.24 -1.79 0.03
C 1.30 -1.21 0.06
C 2.45 -0.64 0.04

Relaxed: C15
Energy released: 894 kcal/mol, ±2%

Relaxed positions (Å):
C 3.18 -0.31 -0.05
C 3.05 1.04 -0.02
C 2.12 1.86 0.01
C 0.78 1.93 0.03
C -0.39 1.54 0.04
C -1.45 0.63 0.03
C -2.64 -1.30 0.01
C -3.89 -1.81 0.01
C -3.71 -0.31 0.04
C -4.18 1.13 0.07
C -2.86 0.87 0.05
C -1.30 -0.79 0.00
C -0.09 -1.47 -0.03
C 1.13 -1.62 -0.05
C 2.44 -1.30 -0.06